**Conformers (computed, isolated molecules, atoms numbered as in the SMILES, hydrogens last, machine-learned potential, ±0.4 kJ/mol)**

CC(=O)[C@@H]1[C@H](Br)C[C@@H](Cl)[C@@]1(F)Br

conformer: shape, energy above the lowest (kJ/mol)
- 1: C1-C2-C4-C5 -122°, 0.0
- 2: C1-C2-C4-C5 102°, 6.0
- 3: C1-C2-C4-C5 147°, 10.4
- 4: C1-C2-C4-C5 64°, 16.5

CC(=O)[C@@H]1[C@H](Br)C[C@@H](Cl)[C@]1(F)Br

- 1: C1-C2-C4-C5 -121°, 0.0
- 2: C1-C2-C4-C5 -61°, 13.5
- 3: C1-C2-C4-C5 145°, 14.5
- 4: C1-C2-C4-C5 -178°, 17.1
- 5: C1-C2-C4-C5 59°, 17.9

CCCOC(=O)OCP(C)C

- 1: C1-C2-C3-O4 178°; C2-C3-O4-C5 82°; C3-O4-C5-O6 2°; O4-C5-O7-C8 177°; C5-O7-C8-P9 -100°, 0.0
- 2: C1-C2-C3-O4 180°; C2-C3-O4-C5 -178°; C3-O4-C5-O6 0°; O4-C5-O7-C8 -177°; C5-O7-C8-P9 101°, 1.1
- 3: C1-C2-C3-O4 -64°; C2-C3-O4-C5 178°; C3-O4-C5-O6 0°; O4-C5-O7-C8 -180°; C5-O7-C8-P9 179°, 1.8
- 4: C1-C2-C3-O4 -61°; C2-C3-O4-C5 -83°; C3-O4-C5-O6 -2°; O4-C5-O7-C8 180°; C5-O7-C8-P9 -180°, 2.2
- 5: C1-C2-C3-O4 64°; C2-C3-O4-C5 179°; C3-O4-C5-O6 0°; O4-C5-O7-C8 -179°; C5-O7-C8-P9 104°, 8.8

N#CC[C@@H](C=O)/C=C/CC(=O)O

- 1: C2-C3-C4-C5 175°; C3-C4-C5-O6 4°; C3-C4-C7-C8 126°; C7-C8-C9-C10 -125°; C8-C9-C10-O11 -5°, 0.0
- 2: C2-C3-C4-C5 178°; C3-C4-C5-O6 6°; C3-C4-C7-C8 131°; C7-C8-C9-C10 135°; C8-C9-C10-O11 23°, 3.1
- 3: C2-C3-C4-C5 170°; C3-C4-C5-O6 -4°; C3-C4-C7-C8 -4°; C7-C8-C9-C10 128°; C8-C9-C10-O11 4°, 4.5
- 4: C2-C3-C4-C5 69°; C3-C4-C5-O6 15°; C3-C4-C7-C8 131°; C7-C8-C9-C10 -124°; C8-C9-C10-O11 -5°, 5.0
- 5: C2-C3-C4-C5 68°; C3-C4-C5-O6 17°; C3-C4-C7-C8 124°; C7-C8-C9-C10 125°; C8-C9-C10-O11 5°, 5.1

N#CC[C@@H](C=O)/C=C\CC(=O)O

- 1: C2-C3-C4-C5 172°; C3-C4-C5-O6 6°; C3-C4-C7-C8 118°; C7-C8-C9-C10 75°; C8-C9-C10-O11 -37°, 0.0
- 2: C2-C3-C4-C5 178°; C3-C4-C5-O6 4°; C3-C4-C7-C8 120°; C7-C8-C9-C10 -63°; C8-C9-C10-O11 109°, 2.0
- 3: C2-C3-C4-C5 173°; C3-C4-C5-O6 2°; C3-C4-C7-C8 106°; C7-C8-C9-C10 107°; C8-C9-C10-O11 -10°, 6.0
- 4: C2-C3-C4-C5 -73°; C3-C4-C5-O6 -6°; C3-C4-C7-C8 128°; C7-C8-C9-C10 81°; C8-C9-C10-O11 -78°, 6.7
- 5: C2-C3-C4-C5 172°; C3-C4-C5-O6 1°; C3-C4-C7-C8 100°; C7-C8-C9-C10 -140°; C8-C9-C10-O11 -84°; hydrogen bond O12-H···N1 1.94 Å, 8.5

O=[N+]([O-])c1ccc(C2=C[C@@H](CCl)C2)cc1

- 1: O1-N2-C4-C5 180°; C6-C7-C8-C9 0°; C9-C10-C11-Cl12 171°, 0.0
- 2: O1-N2-C4-C5 1°; C6-C7-C8-C9 1°; C9-C10-C11-Cl12 -70°, 0.5